**Conformers (calculated, isolated molecules, atoms numbered as in the SMILES, hydrogens last, ±0.4 kJ/mol)**

C=C[C@@H]1CCC(=O)[C@@H](CN)C1

| conformer | shape | ΔE (kJ/mol) |
| --- | --- | --- |
| 1 | C1-C2-C3-C4 -13°; C6-C8-C9-N10 -66°; C8-C9-N10-H23 73° | 0.0 |
| 2 | C1-C2-C3-C4 -12°; C6-C8-C9-N10 65°; C8-C9-N10-H23 168° | 0.4 |
| 3 | C1-C2-C3-C4 -118°; C6-C8-C9-N10 -66°; C8-C9-N10-H23 73° | 1.0 |
| 4 | C1-C2-C3-C4 -11°; C6-C8-C9-N10 -65°; C8-C9-N10-H23 -58° | 2.7 |
| 5 | C1-C2-C3-C4 137°; C6-C8-C9-N10 -65°; C8-C9-N10-H23 -58° | 2.8 |

C=C[C@@H]1CCC(=O)[C@H](CN)C1

| conformer | shape | ΔE (kJ/mol) |
| --- | --- | --- |
| 1 | C1-C2-C3-C4 -118°; C6-C8-C9-N10 66°; C8-C9-N10-H23 169° | 0.0 |
| 2 | C1-C2-C3-C4 -119°; C6-C8-C9-N10 -64°; C8-C9-N10-H23 76° | 0.9 |
| 3 | C1-C2-C3-C4 122°; C6-C8-C9-N10 66°; C8-C9-N10-H23 -73° | 1.8 |
| 4 | C1-C2-C3-C4 120°; C6-C8-C9-N10 -65°; C8-C9-N10-H23 76° | 2.7 |
| 5 | C1-C2-C3-C4 2°; C6-C8-C9-N10 -65°; C8-C9-N10-H23 76° | 3.1 |

C=C[C@@H]1CCC(=O)[C@H](Cc2ccccc2)C1

| conformer | shape | ΔE (kJ/mol) |
| --- | --- | --- |
| 1 | C1-C2-C3-C4 -118°; C6-C8-C9-C10 173°; C8-C9-C10-C11 103° | 0.0 |
| 2 | C1-C2-C3-C4 3°; C6-C8-C9-C10 174°; C8-C9-C10-C11 103° | 1.3 |
| 3 | C1-C2-C3-C4 -119°; C6-C8-C9-C10 78°; C8-C9-C10-C11 -95° | 1.7 |
| 4 | C1-C2-C3-C4 -119°; C6-C8-C9-C10 -79°; C8-C9-C10-C11 85° | 2.7 |
| 5 | C1-C2-C3-C4 120°; C6-C8-C9-C10 -80°; C8-C9-C10-C11 84° | 3.9 |

C=C[C@@H]1CCC(=O)[C@@H](Cl)C1

| conformer | shape | ΔE (kJ/mol) |
| --- | --- | --- |
| 1 | C1-C2-C3-C4 -120° | 0.0 |
| 2 | C1-C2-C3-C4 3° | 1.4 |
| 3 | C1-C2-C3-C4 136° | 8.7 |
| 4 | C1-C2-C3-C4 -12° | 9.2 |
| 5 | C1-C2-C3-C4 -121° | 11.6 |

C=C[C@@H]1CCC(=O)[C@H](N(C)C)C1

| conformer | shape | ΔE (kJ/mol) |
| --- | --- | --- |
| 1 | C1-C2-C3-C4 2°; C6-C8-N9-C10 -63° | 0.0 |
| 2 | C1-C2-C3-C4 122°; C6-C8-N9-C10 66° | 0.0 |
| 3 | C1-C2-C3-C4 -119°; C6-C8-N9-C10 -72° | 3.1 |
| 4 | C1-C2-C3-C4 -119°; C6-C8-N9-C10 -171° | 3.5 |
| 5 | C1-C2-C3-C4 121°; C6-C8-N9-C10 -72° | 4.8 |

C=C[C@@H]1CCC(=O)[C@H](SC)C1

| conformer | shape | ΔE (kJ/mol) |
| --- | --- | --- |
| 1 | C1-C2-C3-C4 -119°; C6-C8-S9-C10 65° | 0.0 |
| 2 | C1-C2-C3-C4 -119°; C6-C8-S9-C10 70° | 0.5 |
| 3 | C1-C2-C3-C4 123°; C6-C8-S9-C10 65° | 1.7 |
| 4 | C1-C2-C3-C4 -17°; C6-C8-S9-C10 72° | 1.8 |
| 5 | C1-C2-C3-C4 -119°; C6-C8-S9-C10 -65° | 1.9 |